Conformers (calculated, isolated molecules, atoms numbered as in the SMILES, hydrogens last, from a machine-learned potential, ±0.4 kJ/mol)

CN(C[N+](=O)[O-])C(=O)CC1CC1

conformer	shape	ΔE (kJ/mol)
1	C1-N2-C3-N4 77°; N2-C3-N4-O5 -177°; C1-N2-C7-O8 -168°; N2-C7-C9-C10 -177°; C7-C9-C10-C11 89°	0.0
2	C1-N2-C3-N4 77°; N2-C3-N4-O5 2°; C1-N2-C7-O8 -167°; N2-C7-C9-C10 176°; C7-C9-C10-C11 -157°	0.2
3	C1-N2-C3-N4 -79°; N2-C3-N4-O5 -1°; C1-N2-C7-O8 167°; N2-C7-C9-C10 81°; C7-C9-C10-C11 144°	0.8
4	C1-N2-C3-N4 79°; N2-C3-N4-O5 12°; C1-N2-C7-O8 10°; N2-C7-C9-C10 178°; C7-C9-C10-C11 -87°	3.2
5	C1-N2-C3-N4 -76°; N2-C3-N4-O5 -4°; C1-N2-C7-O8 -4°; N2-C7-C9-C10 -82°; C7-C9-C10-C11 -179°	4.0

C=C[C@H](N)C[C@H](C=C)[C@@H]1CO1

conformer	shape	ΔE (kJ/mol)
1	C1-C2-C3-N4 -117°; C2-C3-N4-H16 51°; C2-C3-C5-C6 -179°; C3-C5-C6-C7 -177°; C5-C6-C7-C8 120°	0.0
2	C1-C2-C3-N4 -125°; C2-C3-N4-H16 62°; C2-C3-C5-C6 -67°; C3-C5-C6-C7 -74°; C5-C6-C7-C8 -7°	1.7
3	C1-C2-C3-N4 -118°; C2-C3-N4-H16 -63°; C2-C3-C5-C6 178°; C3-C5-C6-C7 -180°; C5-C6-C7-C8 -11°	3.8
4	C1-C2-C3-N4 113°; C2-C3-N4-H16 59°; C2-C3-C5-C6 -71°; C3-C5-C6-C7 -78°; C5-C6-C7-C8 120°	4.5
5	C1-C2-C3-N4 9°; C2-C3-N4-H16 -64°; C2-C3-C5-C6 -55°; C3-C5-C6-C7 -60°; C5-C6-C7-C8 126°	4.9

C=C[C@H](N)C[C@@H](C=C)[C@H]1CO1

conformer	shape	ΔE (kJ/mol)
1	C1-C2-C3-N4 -124°; C2-C3-N4-H16 170°; C2-C3-C5-C6 177°; C3-C5-C6-C7 57°; C5-C6-C7-C8 -120°	0.0
2	C1-C2-C3-N4 -118°; C2-C3-N4-H16 -63°; C2-C3-C5-C6 -174°; C3-C5-C6-C7 73°; C5-C6-C7-C8 -118°	1.0
3	C1-C2-C3-N4 -116°; C2-C3-N4-H16 -180°; C2-C3-C5-C6 -64°; C3-C5-C6-C7 174°; C5-C6-C7-C8 1°	2.4
4	C1-C2-C3-N4 -121°; C2-C3-N4-H16 -179°; C2-C3-C5-C6 -61°; C3-C5-C6-C7 178°; C5-C6-C7-C8 -114°	2.9
5	C1-C2-C3-N4 119°; C2-C3-N4-H16 66°; C2-C3-C5-C6 -173°; C3-C5-C6-C7 67°; C5-C6-C7-C8 -119°	6.0